# Conformers, calculated (gas phase, atoms numbered as in the SMILES, hydrogens last, ±0.1 kcal/mol)

## CSc1nc2c(s1)C[C@H](C(C)(C)C)S[C@H]2N

conformer,shape,relative energy (kcal/mol)
1,C1-S2-C3-N4 0°; C8-C9-C10-C11 172°; S14-C15-N16-H33 -67°,0.00
2,C1-S2-C3-N4 2°; C8-C9-C10-C11 -68°; S14-C15-N16-H33 -51°,0.81
3,C1-S2-C3-N4 179°; C8-C9-C10-C11 169°; S14-C15-N16-H33 175°,0.97

## CC(=O)Oc1cocc1Cc1ccccc1

conformer,shape,relative energy (kcal/mol)
1,C1-C2-O4-C5 -172°; C2-O4-C5-C6 -130°; C8-C9-C10-C11 -136°; C9-C10-C11-C12 -135°,0.00
2,C1-C2-O4-C5 176°; C2-O4-C5-C6 7°; C8-C9-C10-C11 -120°; C9-C10-C11-C12 -137°,0.44

## C=CN1CC[C@H](O)CC1=O

conformer,shape,relative energy (kcal/mol)
1,C1-C2-N3-C4 1°; C5-C6-O7-H19 -175°,0.00
2,C1-C2-N3-C4 -1°; C5-C6-O7-H19 -178°,0.39
3,C1-C2-N3-C4 1°; C5-C6-O7-H19 63°,0.71
4,C1-C2-N3-C4 -2°; C5-C6-O7-H19 -64°,0.97
5,C1-C2-N3-C4 2°; C5-C6-O7-H19 -75°,1.16

## CC(=O)N/C(CN)=N/O

conformer,shape,relative energy (kcal/mol)
1,C1-C2-N4-C5 -174°; C2-N4-C5-C6 -40°; N4-C5-C6-N7 102°; C5-C6-N7-H16 -62°; C5-N8-O9-H18 -179°,0.00
2,C1-C2-N4-C5 -2°; C2-N4-C5-C6 180°; N4-C5-C6-N7 -8°; C5-C6-N7-H16 -93°; C5-N8-O9-H18 -179°; hydrogen bond N4-H···N7 2.08 Å,0.49
3,C1-C2-N4-C5 1°; C2-N4-C5-C6 -177°; N4-C5-C6-N7 107°; C5-C6-N7-H16 -59°; C5-N8-O9-H18 -178°,2.79

## CC(=O)N/C(CN)=N\O

conformer,shape,relative energy (kcal/mol)
1,C1-C2-N4-C5 180°; C2-N4-C5-C6 -3°; N4-C5-C6-N7 -68°; C5-C6-N7-H16 -51°; C5-N8-O9-H18 -179°; hydrogen bond N7-H···O3 2.21 Å,0.00
2,C1-C2-N4-C5 -180°; C2-N4-C5-C6 -9°; N4-C5-C6-N7 -63°; C5-C6-N7-H16 88°; C5-N8-O9-H18 178°; hydrogen bond N7-H···O3 2.18 Å,0.84
3,C1-C2-N4-C5 177°; C2-N4-C5-C6 8°; N4-C5-C6-N7 64°; C5-C6-N7-H16 -87°; C5-N8-O9-H18 -178°; hydrogen bond N7-H···O3 2.17 Å,0.89
4,C1-C2-N4-C5 177°; C2-N4-C5-C6 -3°; N4-C5-C6-N7 -178°; C5-C6-N7-H16 -59°; C5-N8-O9-H18 179°,1.58
5,C1-C2-N4-C5 -177°; C2-N4-C5-C6 -7°; N4-C5-C6-N7 -168°; C5-C6-N7-H16 -44°; C5-N8-O9-H18 177°,3.11

## C1C[C@H]2CCN[C@H]3[C@@H](NC[C@H]4C[C@@H]5CCS[C@H]5N4)CSC[C@@]23C1

conformer,shape,relative energy (kcal/mol)
1,C7-C8-N9-C10 81°; C8-N9-C10-C11 164°; N9-C10-C11-C12 -172°; C2 on C3 equatorial; C8 on C7 equatorial; C21 on C22 axial; C23 on C22 equatorial; N6 on C7 axial; N9 on C8 equatorial; C23 on C22 axial; C3 on C22 equatorial; hydrogen bond N9-H···N18 2.25 Å,0.00
2,C7-C8-N9-C10 100°; C8-N9-C10-C11 -163°; N9-C10-C11-C12 67°; C2 on C3 equatorial; C8 on C7 equatorial; C21 on C22 axial; C23 on C22 equatorial; N6 on C7 axial; N9 on C8 equatorial; C23 on C22 axial; C3 on C22 equatorial,0.19
3,C7-C8-N9-C10 -91°; C8-N9-C10-C11 60°; N9-C10-C11-C12 63°; C2 on C3 equatorial; C8 on C7 equatorial; C21 on C22 axial; C23 on C22 equatorial; N6 on C7 axial; N9 on C8 equatorial; C23 on C22 axial; C3 on C22 equatorial,0.33
4,C7-C8-N9-C10 102°; C8-N9-C10-C11 -170°; N9-C10-C11-C12 70°; C2 on C3 equatorial; C8 on C7 equatorial; C21 on C22 axial; C23 on C22 equatorial; N6 on C7 axial; N9 on C8 equatorial; C23 on C22 axial; C3 on C22 equatorial,0.62